Conformers (computed, isolated molecules, atoms numbered as in the SMILES, hydrogens last, machine-learned potential, ±0.4 kJ/mol)

N#Cc1ccc(COC(=O)OCCCl)cc1

{"conformer": "1", "shape": "C5-C6-C7-O8 -77°; C6-C7-O8-C9 -81°; C7-O8-C9-O10 -4°; O8-C9-O11-C12 179°; C9-O11-C12-C13 81°", "delta_e_kj_per_mol": 0.00}
{"conformer": "2", "shape": "C5-C6-C7-O8 -68°; C6-C7-O8-C9 -77°; C7-O8-C9-O10 -5°; O8-C9-O11-C12 -180°; C9-O11-C12-C13 81°", "delta_e_kj_per_mol": 0.12}
{"conformer": "3", "shape": "C5-C6-C7-O8 78°; C6-C7-O8-C9 82°; C7-O8-C9-O10 3°; O8-C9-O11-C12 180°; C9-O11-C12-C13 82°", "delta_e_kj_per_mol": 0.48}
{"conformer": "4", "shape": "C5-C6-C7-O8 -105°; C6-C7-O8-C9 80°; C7-O8-C9-O10 4°; O8-C9-O11-C12 179°; C9-O11-C12-C13 -76°", "delta_e_kj_per_mol": 0.88}
{"conformer": "5", "shape": "C5-C6-C7-O8 -101°; C6-C7-O8-C9 82°; C7-O8-C9-O10 3°; O8-C9-O11-C12 -179°; C9-O11-C12-C13 178°", "delta_e_kj_per_mol": 2.47}

CC[C@H](Br)C1CCC1

{"conformer": "1", "shape": "C1-C2-C3-Br4 -65°; C2-C3-C5-C6 -69°", "delta_e_kj_per_mol": 0.00}
{"conformer": "2", "shape": "C1-C2-C3-Br4 67°; C2-C3-C5-C6 -168°", "delta_e_kj_per_mol": 2.19}
{"conformer": "3", "shape": "C1-C2-C3-Br4 -65°; C2-C3-C5-C6 174°", "delta_e_kj_per_mol": 4.06}
{"conformer": "4", "shape": "C1-C2-C3-Br4 -67°; C2-C3-C5-C6 -173°", "delta_e_kj_per_mol": 5.10}
{"conformer": "5", "shape": "C1-C2-C3-Br4 -172°; C2-C3-C5-C6 -76°", "delta_e_kj_per_mol": 5.61}

O=S(=O)(Nc1nccnn1)[C@H]1CCCC[C@H]1CO[C@@H]1CC[C@H]2S[C@@H]12

{"conformer": "1", "shape": "O1-S2-N4-C5 -156°; S2-N4-C5-N6 -35°; O1-S2-C11-C12 -44°; C15-C16-C17-O18 -173°; C16-C17-O18-C19 -143°; S2 on C11 axial; C17 on C16 equatorial", "delta_e_kj_per_mol": 0.00}
{"conformer": "2", "shape": "O1-S2-N4-C5 -161°; S2-N4-C5-N6 147°; O1-S2-C11-C12 -47°; C15-C16-C17-O18 -179°; C16-C17-O18-C19 -157°; S2 on C11 axial; C17 on C16 equatorial", "delta_e_kj_per_mol": 0.81}
{"conformer": "3", "shape": "O1-S2-N4-C5 -164°; S2-N4-C5-N6 149°; O1-S2-C11-C12 -41°; C15-C16-C17-O18 -56°; C16-C17-O18-C19 -179°; S2 on C11 equatorial; C17 on C16 axial", "delta_e_kj_per_mol": 4.28}
{"conformer": "4", "shape": "O1-S2-N4-C5 35°; S2-N4-C5-N6 -148°; O1-S2-C11-C12 45°; C15-C16-C17-O18 -67°; C16-C17-O18-C19 175°; S2 on C11 axial; C17 on C16 equatorial", "delta_e_kj_per_mol": 9.77}
{"conformer": "5", "shape": "O1-S2-N4-C5 -160°; S2-N4-C5-N6 24°; O1-S2-C11-C12 159°; C15-C16-C17-O18 50°; C16-C17-O18-C19 179°; S2 on C11 axial; C17 on C16 equatorial; hydrogen bond N4-H···O18 1.86 Å", "delta_e_kj_per_mol": 14.04}

O=S(=O)(Nc1nccnn1)[C@H]1CCCC[C@@H]1CO[C@H]1CC[C@@H]2S[C@H]12

{"conformer": "1", "shape": "O1-S2-N4-C5 -175°; S2-N4-C5-N6 -14°; O1-S2-C11-C12 -78°; C15-C16-C17-O18 150°; C16-C17-O18-C19 -165°; S2 on C11 equatorial; C17 on C16 equatorial; hydrogen bond N4-H···O18 1.94 Å", "delta_e_kj_per_mol": 0.00}
{"conformer": "2", "shape": "O1-S2-N4-C5 150°; S2-N4-C5-N6 34°; O1-S2-C11-C12 47°; C15-C16-C17-O18 58°; C16-C17-O18-C19 179°; S2 on C11 equatorial; C17 on C16 equatorial", "delta_e_kj_per_mol": 0.43}
{"conformer": "3", "shape": "O1-S2-N4-C5 163°; S2-N4-C5-N6 -147°; O1-S2-C11-C12 -83°; C15-C16-C17-O18 59°; C16-C17-O18-C19 -179°; S2 on C11 axial; C17 on C16 axial", "delta_e_kj_per_mol": 3.86}
{"conformer": "4", "shape": "O1-S2-N4-C5 -32°; S2-N4-C5-N6 145°; O1-S2-C11-C12 20°; C15-C16-C17-O18 59°; C16-C17-O18-C19 -176°; S2 on C11 equatorial; C17 on C16 equatorial", "delta_e_kj_per_mol": 12.35}

C[Si](C)(C[N+](=O)[O-])C1CCCC1

{"conformer": "1", "shape": "C1-Si2-C4-N5 69°; Si2-C4-N5-O6 -80°; C1-Si2-C8-C9 -49°", "delta_e_kj_per_mol": 0.00}
{"conformer": "2", "shape": "C1-Si2-C4-N5 62°; Si2-C4-N5-O6 -88°; C1-Si2-C8-C9 62°", "delta_e_kj_per_mol": 0.38}
{"conformer": "3", "shape": "C1-Si2-C4-N5 -76°; Si2-C4-N5-O6 -103°; C1-Si2-C8-C9 -68°", "delta_e_kj_per_mol": 1.63}
{"conformer": "4", "shape": "C1-Si2-C4-N5 61°; Si2-C4-N5-O6 -88°; C1-Si2-C8-C9 -63°", "delta_e_kj_per_mol": 2.05}
{"conformer": "5", "shape": "C1-Si2-C4-N5 -62°; Si2-C4-N5-O6 -89°; C1-Si2-C8-C9 -58°", "delta_e_kj_per_mol": 3.47}

CN(CP(C)C)C(=O)Cc1ccc(C#N)cc1

{"conformer": "1", "shape": "C1-N2-C3-P4 -76°; N2-C3-P4-C5 -73°; C1-N2-C7-O8 180°; N2-C7-C9-C10 86°; C7-C9-C10-C11 49°", "delta_e_kj_per_mol": 0.00}
{"conformer": "2", "shape": "C1-N2-C3-P4 -80°; N2-C3-P4-C5 -77°; C1-N2-C7-O8 -176°; N2-C7-C9-C10 -73°; C7-C9-C10-C11 -45°", "delta_e_kj_per_mol": 1.93}
{"conformer": "3", "shape": "C1-N2-C3-P4 -73°; N2-C3-P4-C5 -80°; C1-N2-C7-O8 177°; N2-C7-C9-C10 -83°; C7-C9-C10-C11 -49°", "delta_e_kj_per_mol": 3.34}
{"conformer": "4", "shape": "C1-N2-C3-P4 -105°; N2-C3-P4-C5 170°; C1-N2-C7-O8 3°; N2-C7-C9-C10 82°; C7-C9-C10-C11 -137°", "delta_e_kj_per_mol": 5.13}
{"conformer": "5", "shape": "C1-N2-C3-P4 -65°; N2-C3-P4-C5 -162°; C1-N2-C7-O8 -3°; N2-C7-C9-C10 -77°; C7-C9-C10-C11 142°", "delta_e_kj_per_mol": 5.34}